# Computed geometry and vibrations (gas phase, Å, at the energy minimum)

## C(=N\c1ccccc1)/c1ccc2c(c1)CCOCN2, C16H16N2O

Vibrational wavenumbers, cm⁻¹: 30, 36, 53, 86, 110, 140, 155, 223, 232, 252, 283, 332, 361, 397, 417, 429, 445, 470, 492, 500, 544, 560, 575, 623, 629, 636, 703, 706, 734, 754, 778, 792, 836, 848, 859, 872, 920, 934, 958, 962, 969, 983, 998, 1000, 1017, 1023, 1045, 1072, 1082, 1098, 1132, 1139, 1170, 1176, 1180, 1188, 1230, 1234, 1268, 1285, 1294, 1313, 1320, 1336, 1349, 1358, 1376, 1399, 1405, 1426, 1456, 1467, 1484, 1496, 1503, 1513, 1524, 1546, 1626, 1630, 1641, 1656, 1681, 2963, 2996, 3025, 3034, 3088, 3111, 3121, 3166, 3179, 3182, 3186, 3187, 3194, 3202, 3210, 3594
Zero-point energy: 181.8 kcal/mol
Entropy at 298.15 K (vibrations below 60 cm^-1 counted as 60): 520.5 J/(mol K)
Rotational constants (GHz): 1.231, 0.135, 0.126

35
C(=N\c1ccccc1)/c1ccc2c(c1)CCOCN2 C16H16N2O
H -2.5913 -3.9290 0.6263
C 0.7392 -2.8680 0.0399
H -3.7656 -2.1443 -0.0431
C -2.4771 -4.3447 -0.3845
C 1.3531 0.8047 0.4342
H -1.0181 0.4561 -0.7770
H 2.0349 2.3780 2.5589
H -4.5223 -2.1766 -1.6465
H 3.2864 6.3745 1.6465
C 1.5230 4.1931 -0.2583
N -1.1360 -4.1041 -0.8844
H 3.1903 4.4606 3.2130
C 0.7075 -0.4580 0.0822
C 1.3518 -1.6634 0.3522
H 2.2036 6.1968 -0.5742
H -0.5335 -4.8965 -0.7296
N 0.8199 1.9387 0.1869
C -3.6189 -2.4235 -1.0934
C -0.5192 -2.8902 -0.5618
C -0.5442 -0.4873 -0.5392
C 1.4990 3.0981 0.6075
H 1.2294 -3.8042 0.2756
H -2.2458 -2.0795 -2.6743
O -3.4886 -3.8291 -1.2007
C 2.7380 4.3833 2.2342
H 2.3260 -1.6595 0.8244
C 2.1778 5.3599 0.1094
H 2.3353 0.7283 0.9136
C 2.0979 3.2051 1.8649
C -2.4400 -1.6620 -1.6827
C 2.7888 5.4602 1.3567
C -1.1628 -1.6794 -0.8853
H -2.6264 -5.4209 -0.3569
H -2.7430 -0.6227 -1.8179
H 1.0309 4.1056 -1.2164

## CS[C@](C)(NN)c1cc(N)nc(S)n1, C7H13N5S2

Vibrational wavenumbers, cm⁻¹: 30, 78, 100, 122, 159, 179, 197, 203, 210, 242, 252, 269, 274, 296, 313, 326, 339, 343, 393, 452, 460, 483, 529, 568, 589, 667, 692, 709, 740, 796, 799, 870, 888, 928, 963, 975, 983, 992, 1006, 1016, 1088, 1101, 1109, 1170, 1207, 1259, 1271, 1334, 1339, 1357, 1401, 1437, 1472, 1480, 1486, 1494, 1499, 1518, 1600, 1620, 1655, 1695, 2722, 3038, 3042, 3115, 3124, 3140, 3149, 3212, 3399, 3538, 3549, 3608, 3737
Zero-point energy: 133.5 kcal/mol
Entropy at 298.15 K (vibrations below 60 cm^-1 counted as 60): 510.7 J/(mol K)
Rotational constants (GHz): 0.807, 0.387, 0.295

27
CS[C@](C)(NN)c1cc(N)nc(S)n1 C7H13N5S2
N 2.9080 -1.4371 0.2072
H 1.3997 1.5835 0.1564
S -2.0647 -0.9782 -0.6591
H -3.4039 0.9091 -1.4100
H 3.8958 1.5783 -0.0748
H -0.7759 1.0504 2.2226
N 0.5298 -1.6588 0.2347
H -1.1719 0.7855 -2.1620
H -3.9510 0.3042 0.1777
H -2.4506 0.6886 1.7742
H 0.1565 1.6939 -1.9182
C -1.4199 0.3417 1.7018
H 4.7720 0.1085 0.0141
C 1.7708 -2.1307 0.2399
N -0.8378 1.6506 -1.7370
C 1.5160 0.5104 0.1669
C -3.5590 0.0224 -0.7974
C 2.7742 -0.1085 0.1793
N -1.0077 1.5685 -0.3275
S 1.8733 -3.8827 0.2922
H 3.2098 -3.9036 0.2986
C -0.9896 0.2368 0.2422
N 3.9263 0.6156 0.2011
H -1.3465 -0.6343 2.1739
H -1.8804 2.0234 -0.0994
H -4.2921 -0.6131 -1.2886
C 0.4185 -0.3245 0.1912

## C#CC/C=N/OC(=O)CC(=O)O, C7H7NO4

Vibrational wavenumbers, cm⁻¹: 18, 30, 56, 80, 95, 116, 168, 256, 274, 310, 332, 387, 405, 488, 512, 571, 636, 653, 657, 673, 784, 810, 865, 891, 924, 970, 980, 983, 998, 1119, 1176, 1226, 1245, 1276, 1311, 1368, 1374, 1441, 1454, 1469, 1697, 1798, 1847, 2184, 3050, 3064, 3112, 3144, 3149, 3462, 3531
Zero-point energy: 84.9 kcal/mol
Entropy at 298.15 K (vibrations below 60 cm^-1 counted as 60): 467.6 J/(mol K)
Rotational constants (GHz): 3.817, 0.290, 0.279

19
C#CC/C=N/OC(=O)CC(=O)O C7H7NO4
C -1.7505 0.4556 2.0849
O -0.2071 0.3827 0.3411
C -1.3804 -0.1401 0.7535
H -1.2096 -0.1087 2.8480
O -3.6430 1.1374 3.3332
H 5.5359 -1.0807 -1.7583
C 4.5340 -0.7929 -1.9598
C 3.3981 -0.4770 -2.2035
H -3.4792 -0.9114 1.1500
H -1.4072 1.4832 2.1557
C 1.3398 0.3690 -1.2054
C 2.0154 -0.0792 -2.4646
H 2.0067 0.7430 -3.1829
O -2.0139 -0.9696 0.1557
O -3.9983 -0.4754 1.8525
C -3.2261 0.4148 2.4726
N 0.2513 -0.2000 -0.8784
H 1.7846 1.1534 -0.6003
H 1.4495 -0.9041 -2.8940

## NN[C@H]1C[C@@H]2CCCC[C@@H]2C1, C9H18N2

Vibrational wavenumbers, cm⁻¹: 21, 124, 153, 192, 232, 286, 316, 319, 350, 379, 451, 462, 508, 596, 607, 703, 784, 801, 820, 863, 871, 884, 916, 928, 941, 960, 968, 1018, 1048, 1060, 1066, 1077, 1113, 1119, 1129, 1165, 1180, 1197, 1220, 1243, 1270, 1282, 1291, 1307, 1312, 1320, 1343, 1347, 1358, 1375, 1380, 1388, 1396, 1404, 1409, 1482, 1488, 1490, 1494, 1499, 1507, 1511, 1682, 2946, 3014, 3016, 3018, 3028, 3029, 3035, 3044, 3055, 3064, 3067, 3074, 3080, 3091, 3100, 3415, 3520, 3562
Zero-point energy: 169.5 kcal/mol
Entropy at 298.15 K (vibrations below 60 cm^-1 counted as 60): 410.3 J/(mol K)
Rotational constants (GHz): 2.369, 0.675, 0.598

29
NN[C@H]1C[C@@H]2CCCC[C@@H]2C1 C9H18N2
H 0.2750 0.9285 1.6830
C -1.5908 0.8521 -0.2265
N -2.8743 -1.8692 1.9951
C 1.9510 0.7845 -1.8093
H 2.4818 1.3323 0.8769
H 2.2781 -1.1339 -0.9031
H 0.0711 2.2613 -0.3076
H 2.2806 1.8184 -1.6651
H 2.3097 0.4716 -2.7911
N -2.4904 -0.5701 1.5521
C -0.1082 1.1873 -0.4040
C -0.1879 -0.9220 0.7348
H 0.2475 -1.5906 -0.0086
H -3.3501 -0.0793 1.3441
H -0.0070 1.3512 -2.5457
H -0.1379 -1.4297 1.6982
H -2.1534 0.9377 -1.1567
C 0.5479 0.4212 0.7534
H -2.0385 1.5341 0.4998
C 0.4284 0.7302 -1.7600
C 2.0682 0.3428 0.6613
C 2.5548 -0.0926 -0.7180
H -2.9500 -2.5032 1.2020
H 0.1020 -0.2954 -1.9597
H 2.4519 -0.3298 1.4317
H -2.0298 -1.2906 -0.3737
H -2.1345 -2.2230 2.5857
C -1.6393 -0.5741 0.3635
H 3.6443 -0.0495 -0.7524

## NN[C@@H]1C[C@@H]2CCCC[C@@H]2C1, C9H18N2

Vibrational wavenumbers, cm⁻¹: 52, 126, 142, 186, 251, 297, 309, 328, 354, 388, 429, 473, 500, 575, 604, 730, 778, 789, 823, 853, 868, 883, 917, 932, 957, 959, 999, 1018, 1038, 1056, 1066, 1080, 1108, 1114, 1138, 1165, 1182, 1207, 1217, 1243, 1269, 1280, 1291, 1302, 1309, 1333, 1340, 1348, 1361, 1375, 1377, 1389, 1400, 1405, 1409, 1482, 1488, 1490, 1496, 1501, 1507, 1514, 1681, 2940, 3006, 3012, 3021, 3027, 3029, 3032, 3044, 3048, 3061, 3071, 3075, 3080, 3088, 3098, 3410, 3517, 3557
Zero-point energy: 169.5 kcal/mol
Entropy at 298.15 K (vibrations below 60 cm^-1 counted as 60): 409.9 J/(mol K)
Rotational constants (GHz): 1.876, 0.748, 0.721

29
NN[C@@H]1C[C@@H]2CCCC[C@@H]2C1 C9H18N2
H 1.6342 0.2816 2.5677
H -0.0658 1.6780 -2.0132
N -1.2493 -1.9577 -2.7422
C -0.4621 -0.1296 2.4574
H -1.0977 -0.0357 -3.1098
C 0.3737 -0.4555 -1.7744
C -0.8277 1.4225 0.5253
H -1.9425 1.4426 2.3748
H -0.4639 -1.4345 -0.0535
H -1.1340 -0.8720 2.0184
C 0.5302 -1.1655 -0.4161
C -0.9205 1.2626 2.0382
C 0.9732 -0.3861 2.0074
H 1.1168 -2.0816 -0.4785
H -1.5378 -2.4937 -1.9350
C 0.5981 1.1995 0.0214
N -0.9798 -0.6284 -2.2985
H 1.1065 -0.8507 -2.4936
H -0.5331 -0.2475 3.5397
C 1.1768 -0.1341 0.5164
H 1.6468 1.2960 -1.8677
H 1.2205 2.0338 0.3564
C 0.6536 1.0368 -1.4994
H 1.2760 -1.4059 2.2564
H -1.4996 0.7100 0.0394
H -0.3966 -2.3902 -3.0937
H -0.2883 2.0123 2.5255
H -1.1597 2.4178 0.2213
H 2.2521 -0.1247 0.3098

## N=C(S)C[C@H]1CO1, C4H7NOS

Vibrational wavenumbers, cm⁻¹: 61, 111, 166, 293, 315, 345, 433, 449, 585, 668, 794, 861, 899, 917, 960, 982, 1059, 1103, 1129, 1163, 1176, 1244, 1286, 1312, 1335, 1451, 1462, 1533, 1664, 2694, 3052, 3114, 3118, 3147, 3216, 3456
Zero-point energy: 68.0 kcal/mol
Entropy at 298.15 K (vibrations below 60 cm^-1 counted as 60): 361.5 J/(mol K)
Rotational constants (GHz): 3.989, 1.468, 1.139

14
N=C(S)C[C@H]1CO1 C4H7NOS
H 0.5429 -0.2912 -1.3415
C -0.7099 -0.5898 0.3446
H 1.8942 -0.1460 0.9050
C -0.8709 -2.0229 0.1154
C -0.1348 0.2991 -0.7223
H -0.5522 -2.4401 -0.8315
S 2.0456 1.1811 0.8104
N 0.1805 2.6636 -0.4249
H -1.3676 -0.1098 1.0603
H -1.6403 -2.5678 0.6448
H 0.7617 3.3774 0.0119
O 0.1911 -1.5330 0.9419
C 0.5988 1.4912 -0.1679
H -0.9391 0.6881 -1.3463